Electron affinities of radicals (computed, isolated molecules, 298.15 K, ±1.9 kJ/mol)

radical: anion | electron affinity (kJ/mol)
CCC1C[CH]C(=O)N1: CCC1C[CH-]C(=O)N1 | 139
CCC1CCC(=O)[N]1: CCC1CCC(=O)[N-]1 | 256